**Effects of one substituent, computed (gas phase, 298.15 K, ±0.5 kcal/mol)**

Bond dissociation enthalpy:

substituent,molecule,product,bond dissociation enthalpy (kcal/mol)
amino,NC(Cl)NC(=O)c1ccccc1,NC(Cl)NC(=O)c1cc[c]cc1 + [H],113.5
acetamido,CC(=O)NC(Cl)NC(=O)c1ccccc1,CC(=O)NC(Cl)NC(=O)c1cc[c]cc1 + [H],112.9
H,O=C(NCCl)c1ccccc1,O=C(NCCl)c1cc[c]cc1 + [H],113.0
mercapto,O=C(NC(S)Cl)c1ccccc1,O=C(NC(S)Cl)c1cc[c]cc1 + [H],113.0
methyl,CC(Cl)NC(=O)c1ccccc1,CC(Cl)NC(=O)c1cc[c]cc1 + [H],113.0

Deprotonation enthalpy:

substituent,molecule,product,deprotonation enthalpy (kcal/mol)
formyl,CS(=O)(=O)C(N)CC=O,CS(=O)(=O)[C-](N)CC=O,364.7
H,CC(N)S(C)(=O)=O,C[C-](N)S(C)(=O)=O,373.2
methylthio,CSCC(N)S(C)(=O)=O,CSC[C-](N)S(C)(=O)=O,364.1
trifluoromethyl,CS(=O)(=O)C(N)CC(F)(F)F,CS(=O)(=O)[C-](N)CC(F)(F)F,360.7
4-(trifluoromethyl)phenyl,CS(=O)(=O)C(N)Cc1ccc(C(F)(F)F)cc1,CS(=O)(=O)[C-](N)Cc1ccc(C(F)(F)F)cc1,362.7

Oxidation of the sulfur atom with hydrogen peroxide with OO:

substituent,molecule,product,reaction enthalpy (kcal/mol)
hydroxymethyl,CC(C)CSCCO,CC(C)CS(=O)CCO + O,-53.4
trifluoromethyl,CC(C)CSCC(F)(F)F,CC(C)CS(=O)CC(F)(F)F + O,-48.3
H,CSCC(C)C,CC(C)CS(C)=O + O,-52.8
acetoxy,CC(=O)OCSCC(C)C,CC(=O)OCS(=O)CC(C)C + O,-49.1
4-chlorophenyl,CC(C)CSCc1ccc(Cl)cc1,CC(C)CS(=O)Cc1ccc(Cl)cc1 + O,-52.1